Computed bond dissociation enthalpy by substituent (gas phase, 298.15 K, ±0.5 kcal/mol)

substituent: molecule | product | bond dissociation enthalpy (kcal/mol)
dimethylamino: CSCOCN(C)C | CS[CH]OCN(C)C + [H] | 93.1
aminomethyl: CSCOCCN | CS[CH]OCCN + [H] | 93.7
fluoro: CSCOCF | CS[CH]OCF + [H] | 94.9
chloro: CSCOCCl | CS[CH]OCCl + [H] | 95.1
nitro: CSCOC[N+](=O)[O-] | CS[CH]OC[N+](=O)[O-] + [H] | 95.6

acetamido: COCNC(=O)c1cccc(NC(C)=O)c1 | COCNC(=O)c1c[c]cc(NC(C)=O)c1 + [H] | 113.0
bromo: COCNC(=O)c1cccc(Br)c1 | COCNC(=O)c1c[c]cc(Br)c1 + [H] | 113.0
acetyl: COCNC(=O)c1cccc(C(C)=O)c1 | COCNC(=O)c1c[c]cc(C(C)=O)c1 + [H] | 113.1
trifluoromethyl: COCNC(=O)c1cccc(C(F)(F)F)c1 | COCNC(=O)c1c[c]cc(C(F)(F)F)c1 + [H] | 113.5
nitro: COCNC(=O)c1cccc([N+](=O)[O-])c1 | COCNC(=O)c1c[c]cc([N+](=O)[O-])c1 + [H] | 113.7